## Electron affinities of radicals (computed, gas phase, 298.15 K, from a machine-learned potential, ±0.02 eV)

radical	anion	electron affinity (eV)
[NH]c1ccncc1O	[NH-]c1ccncc1O	2.019
Nc1ccncc1[O]	Nc1ccncc1[O-]	2.234
[NH]N1CCOC(O)C1	[NH-]N1CCOC(O)C1	0.607
NN1CCOC([O])C1	NN1CCOC([O-])C1	2.488